**Isomers, calculated (gas phase, 298.15 K)**

C6H5N3O3 (±0.9 kJ/mol):

isomer: ΔH relative to the lowest isomer listed (kJ/mol)
- O=[N+]([O-])c1ccc(/C=N\O)cn1: 9
- O=[N+]([O-])c1ccc(/C=N/O)cn1: 0

C9H14O3S (±1 kJ/mol):

- C=C(CO/C=C/C1CC1)S(C)(=O)=O: 2
- C=C(CO/C=C\C1CC1)S(C)(=O)=O: 0

C11H11NO2 (±3 kJ/mol):

- C=C[C@H](OC#N)c1ccc(OC)cc1: 224
- C#CCOc1ccc(C(C)=O)cc1N: 217
- CC(=O)NC=C=COc1ccccc1: 185
- O=C(/C=N/O)C1Cc2ccccc2C1: 172
- COc1ccc(/C=C/[C@H](O)C#N)cc1: 159
- C#Cc1cccc(NCOC(C)=O)c1: 145
- COc1ccc(Oc2ccccc2)[nH]1: 143
- COc1ccc(-c2ccc(N)cc2)o1: 101
- CC(=O)C(=C=O)Cc1ccc(N)cc1: 66
- N#CCC(=O)C[C@H](O)c1ccccc1: 60
- CC(=O)c1ccc2cc(CN)oc2c1: 36
- CCc1cc(OC(C)=O)ccc1C#N: 0

C15H21N5OS (±4 kJ/mol):

- CNc1nnc(C(=O)N/C=N/[C@H]2CC[C@@H]3CC[C@@H]3C2)cc1S: 7
- CN(c1ccccn1)c1noc(CCC[C@]2(S)CCCN2)n1: 0

C14H16O2 (±1.1 kJ/mol):

- C=C/C=C(\C(=O)CC)c1ccc(OC)cc1: 7
- C=C/C=C(/C(=O)CC)c1ccc(OC)cc1: 0

C9H15NO3 (±1 kJ/mol):

- C=CO[C@H](/C=C\N(C)C)OC(C)=O: 18
- C=CO[C@H](/C=C/N(C)C)OC(C)=O: 0

C9H16O (±0.8 kJ/mol):

- CO[C@H]1CC[C@H]1C1CCC1: 3
- CO[C@H]1CC[C@@H]1C1CCC1: 0

C7H10N2O3 (±2 kJ/mol):

- C#CCCC(=O)N(C)C[N+](=O)[O-]: 445
- COC(=O)c1nnoc1C(C)C: 178
- C=C(CO/C=C/C(N)=O)C(N)=O: 72
- COCOC(=O)n1ccnc1C: 57
- CN(CC#N)C(=O)CCC(=O)O: 0